Calculated geometry (gas phase, Å, at the energy minimum)

CNC1(NC(=O)c2cncnc2)CCCCC1, C12H18N4O:

35
CNC1(NC(=O)c2cncnc2)CCCCC1
N -2.1280 -4.6004 -1.6702
C -1.1933 -2.6596 -0.6406
C -0.5569 -3.5009 0.2624
H -1.4068 -0.0749 2.0853
H -0.5661 1.3215 2.7807
H -1.6692 1.4062 0.0747
N -0.0071 -0.6407 -0.0508
H 1.3150 0.4900 1.9460
H 2.2862 0.3678 0.4854
C -1.4529 -5.3043 -0.7587
C 0.4920 1.4408 -1.2696
C -1.2894 1.0139 2.0267
H 0.1426 3.4895 -0.7333
C 2.1844 3.0098 -0.2677
H 0.7159 -1.2704 0.2499
N -0.8878 1.4907 0.7125
H -0.4160 1.3596 -1.8671
C 0.2347 0.8135 0.1046
C -1.9967 -3.2778 -1.5958
C 1.9303 2.3944 1.1043
H 2.4772 4.0552 -0.1631
C -1.1094 -1.1652 -0.6284
H 1.1495 2.9585 1.6174
H 0.0520 -3.1115 1.0705
H -1.5508 -6.3800 -0.8131
H 1.2641 0.8472 -1.7664
H -2.5405 -2.6748 -2.3104
C 1.4895 0.9428 0.9683
H 3.0233 2.4906 -0.7421
C 0.9506 2.8912 -1.1552
H -2.2421 1.4719 2.2805
N -0.6783 -4.8288 0.2147
H 1.1609 3.2824 -2.1515
H 2.8302 2.4444 1.7184
O -2.0071 -0.4926 -1.1183

Rotational constants (GHz): 1.152, 0.230, 0.225

CNC1(NC(C)=O)CC1, C6H12N2O:

21
CNC1(NC(C)=O)CC1
H -0.0864 1.5181 2.2277
N 0.6948 -0.1598 0.3423
O 0.1042 -2.1310 -0.5858
H -1.4836 1.4600 -2.5362
C 0.9800 -1.3535 -0.2467
H 1.4391 0.5006 0.4775
H 2.6419 -2.6652 -0.1376
C -0.8470 1.3920 -1.6573
N -1.4369 0.4580 -0.7115
H 3.0998 -0.9607 0.0649
H 0.1619 1.1132 -1.9839
C 2.4435 -1.6483 -0.4642
H 2.6542 -1.5932 -1.5306
H -0.7949 2.3800 -1.2002
C -1.4136 -0.1851 1.6829
H -2.4701 -0.3567 1.5564
H -1.5513 -0.4531 -1.1389
H -0.8938 -0.8567 2.3473
C -0.6696 0.2863 0.4777
H -1.6510 2.0134 1.4153
C -0.9213 1.2416 1.6009

Rotational constants (GHz): 2.385, 1.238, 1.056